Geometry of CO[C@H]1CC[C@H]2C[C@@H](OC)[C@H](Cc3ccccn3)[C@]2(P(C)C)CC1, C20H32NO2P (computed, gas phase, Å, at the energy minimum)

Rotational constants (GHz): 0.395, 0.128, 0.126

56
CO[C@H]1CC[C@H]2C[C@@H](OC)[C@H](Cc3ccccn3)[C@]2(P(C)C)CC1
C -2.9335 -4.8906 1.3370
O -3.2653 -4.0113 0.2899
C -2.2649 -3.0285 0.0360
C -2.4931 -2.5668 -1.3959
C -1.3035 -1.8637 -2.0673
C -0.2809 -1.1942 -1.1544
C 0.8151 -0.4721 -1.9283
C 1.5458 0.3124 -0.8479
O 2.2188 1.4653 -1.3174
C 3.4340 1.1513 -1.9600
C 0.4636 0.7550 0.1471
C 1.0044 0.8131 1.5838
C 2.1938 1.7259 1.6799
C 2.0248 3.1058 1.8081
C 3.1403 3.9251 1.8414
C 4.3980 3.3406 1.7477
C 4.4707 1.9601 1.6335
N 3.4021 1.1575 1.6013
C -0.7808 -0.1690 -0.0957
P -2.2822 0.7962 -0.7007
C -1.6336 1.8745 -2.0433
C -2.4057 2.0661 0.6254
C -1.2102 -0.9338 1.1706
C -2.3950 -1.8937 1.0517
H -2.0048 -5.4276 1.1186
H -3.7465 -5.6064 1.4227
H -2.8199 -4.3766 2.2955
H -1.2802 -3.5096 0.1304
H -2.7624 -3.4481 -1.9778
H -3.3623 -1.9092 -1.3928
H -1.6866 -1.1260 -2.7771
H -0.7506 -2.5933 -2.6646
H 0.2155 -1.9851 -0.5772
H 0.3889 0.2270 -2.6499
H 1.4591 -1.1664 -2.4688
H 2.2705 -0.3358 -0.3377
H 4.0991 0.6064 -1.2829
H 3.9004 2.0917 -2.2410
H 3.2725 0.5508 -2.8598
H 0.2204 1.7819 -0.1334
H 1.3159 -0.1762 1.9159
H 0.2232 1.1682 2.2580
H 1.0282 3.5212 1.8768
H 3.0342 4.9965 1.9394
H 5.2994 3.9348 1.7697
H 5.4323 1.4663 1.5681
H -0.6816 2.3580 -1.8209
H -1.5365 1.3082 -2.9680
H -2.3851 2.6473 -2.2110
H -1.4659 2.5896 0.8107
H -2.7529 1.6134 1.5532
H -3.1519 2.7982 0.3166
H -0.3446 -1.5071 1.5160
H -1.4415 -0.2290 1.9715
H -2.5362 -2.3363 2.0397
H -3.3132 -1.3516 0.8176